Computed acidities (isolated molecules, 298.15 K, from a machine-learned potential, ±1.9 kJ/mol)

OCc1nc(O)co1:

| ion formed | atom | deprotonation enthalpy (kJ/mol) |
| --- | --- | --- |
| [O-]c1coc(CO)n1 | O | 1436.8 |
| [O-]Cc1nc(O)co1 | O | 1536.9 |

OCc1ncco1:

| ion formed | atom | deprotonation enthalpy (kJ/mol) |
| --- | --- | --- |
| [O-]Cc1ncco1 | O | 1547.2 |